**Computed enthalpies of isomers (gas phase, 298.15 K)**

C8H8N2OS (±0.01 eV)

isomer,enthalpy above the lowest of these (eV)
NC(=O)/C=C/C=N/c1cccs1,0.000
NC(=O)/C=C/C=N\c1cccs1,0.207
NC(=O)/C=C\C=N\c1cccs1,0.111
NC(=O)/C=C\C=N/c1cccs1,0.292

C11H18OS (±0.01 eV)

isomer,enthalpy above the lowest of these (eV)
C1CC[C@]23CCS[C@H]2OCC[C@@H]3C1,0.065
C1CC[C@]23CCS[C@@H]2OCC[C@H]3C1,0.944
C1CC[C@]23CCS[C@@H]2OCC[C@@H]3C1,0.211
C1CC[C@]23CCS[C@H]2OCC[C@H]3C1,0.000

C9H13ClN6O3S2 (±0.013 eV)

isomer,enthalpy above the lowest of these (eV)
CS[C@H]1NC[C@]1(N)NC(=O)[C@@](Cl)(Sc1nnc[nH]1)C(=O)O,0.227
CS[C@H]1NC[C@@]1(N)NC(=O)[C@](Cl)(Sc1nnc[nH]1)C(=O)O,0.275
CS[C@H]1NC[C@]1(N)NC(=O)[C@](Cl)(Sc1nnc[nH]1)C(=O)O,0.299
CS[C@H]1NC[C@@]1(N)NC(=O)[C@@](Cl)(Sc1nnc[nH]1)C(=O)O,0.000

C8H6N8O2 (±0.03 eV)

isomer,enthalpy above the lowest of these (eV)
ON/C(=N/c1cccc2nnoc12)n1ncnn1,0.509
NC(=O)n1nccc1Cc1nnnc2nonc12,0.000

C15H14N4O4 (±0.04 eV)

isomer,enthalpy above the lowest of these (eV)
COC(=O)n1ncc(NO)c1COc1cnc2ccccc2c1,2.659
O=C(Oc1ccc([N+](=O)[O-])nc1)[C@H]1CCCCc2ccnnc21,3.937
CCOc1cc(C(=O)Nc2cccc(OC)n2)nc2ocnc12,0.000
CO[C@H](OC(=O)c1ccc(/C=N/c2ccnnc2)cn1)C(C)=O,2.329
C=CC[C@](C)(c1ccnc(C(=O)Oc2ccncn2)c1)[N+](=O)[O-],3.480

C5H6FNO2 (±0.018 eV)

isomer,enthalpy above the lowest of these (eV)
COC(=O)/C=C/C=N/F,2.071
CC(=O)O/C=C/C=N\F,1.934
O=C(O)C/C=C/C=N/F,1.623
COC(=O)/N=C/C=C/F,0.604
CC(=O)CC(=O)/N=C/F,0.000
CC(=O)O/N=C/C=C\F,1.683

C6H10ClNO3 (±0.02 eV)

isomer,enthalpy above the lowest of these (eV)
NC(=O)CC[C@H](Cl)CC(=O)O,0.000
CC(=O)C[C@H](Cl)CC[N+](=O)[O-],3.789
CO/C(CCl)=N/COC(C)=O,1.708
CC(=O)CCC[C@H](Cl)[N+](=O)[O-],4.016
CC(=O)O[C@H](Cl)CCC(N)=O,0.300
COC(=O)C/N=C(\CCl)OC,1.972

C10H10 (±0.02 eV)

isomer,enthalpy above the lowest of these (eV)
CC#C[C@H]1[C@@H]2C=CC=C[C@H]12,2.058
C#CCC(=C)/C=C/C#CC,3.228
C1=C(Cc2ccccc2)C1,1.493
C=Cc1ccccc1C=C,0.071
C=Cc1cccc(C=C)c1,0.000